Computed electron affinities of radicals (gas phase, 298.15 K, ±2 kJ/mol)

radical	anion	electron affinity (kJ/mol)
Fc1cnc([S])cn1	Fc1cnc([S-])cn1	286.4
N#Cc1cnc([NH])cn1	N#Cc1cnc([NH-])cn1	306.7